Computed electron affinities of radicals (isolated molecules, 298.15 K, machine-learned potential, ±2 kJ/mol)

radical	anion	electron affinity (kJ/mol)
C#CC[N]c1cccc(C(C)C)c1	C#CC[N-]c1cccc(C(C)C)c1	181
[C]#CCNc1cccc(C(C)C)c1	[C-]#CCNc1cccc(C(C)C)c1	314
C=C(C=CC([O])=O)c1ccco1	C=C(C=CC(=O)[O-])c1ccco1	344